# Computed bond dissociation enthalpies of CC(N)C(=O)NCN(C)C (isolated molecules, 298.15 K, from a machine-learned potential, ±2 kJ/mol)

bond: radicals formed; bond dissociation enthalpy (kJ/mol)
C-C: [CH3] (methyl radical) + CN(C)CNC(=O)[CH]N; 312.3
C-N: [CH2]NC(=O)C(C)N + C[N]C; 315.8
C-N: C[N]CNC(=O)C(C)N + [CH3] (methyl radical); 335.8
C-C: C[CH]N + CN(C)CN[C]=O; 344.6
C-N: C[CH]C(=O)NCN(C)C + [NH2] (amino radical); 347.4
C-H: C[C](N)C(=O)NCN(C)C + [H] (hydrogen atom); 348.8
C-N: CC(N)C([NH])=O + [CH2]N(C)C; 387.5
C-H: CC(N)C(=O)N[CH]N(C)C + [H] (hydrogen atom); 387.8
C-H: [CH2]N(C)CNC(=O)C(C)N + [H] (hydrogen atom); 391.1
C-N: CC(N)[C]=O + CN(C)C[NH]; 413.0
N-H: CC([NH])C(=O)NCN(C)C + [H] (hydrogen atom); 420.5
C-H: [CH2]C(N)C(=O)NCN(C)C + [H] (hydrogen atom); 428.2
N-H: CC(N)C(=O)[N]CN(C)C + [H] (hydrogen atom); 462.7